Calculated conformers of c1ccc(CCC[C@H]2CC[C@]34CCCO[C@@H]3COC[C@H]4C2)cc1 (isolated molecules, atoms numbered as in the SMILES, hydrogens last, from a machine-learned potential, ±0.004 eV)

conformer	shape	relative energy (eV)
1	C3-C4-C5-C6 -114°; C4-C5-C6-C7 62°; C5-C6-C7-C8 176°; C6-C7-C8-C9 61°	0.000
2	C3-C4-C5-C6 -104°; C4-C5-C6-C7 65°; C5-C6-C7-C8 -176°; C6-C7-C8-C9 173°	0.001
3	C3-C4-C5-C6 -117°; C4-C5-C6-C7 77°; C5-C6-C7-C8 -66°; C6-C7-C8-C9 176°	0.002
4	C3-C4-C5-C6 -74°; C4-C5-C6-C7 -63°; C5-C6-C7-C8 177°; C6-C7-C8-C9 62°	0.004
5	C3-C4-C5-C6 -93°; C4-C5-C6-C7 -178°; C5-C6-C7-C8 -62°; C6-C7-C8-C9 177°	0.013